Relaxed molecules, calculated positions (Å). Atoms in the order of the SMILES, hydrogens last

O=[N+]([O-])/C=C\C=N\CCO:

{"atoms": ["O", "N", "O", "C", "C", "C", "N", "C", "C", "O", "H", "H", "H", "H", "H", "H", "H", "H"],
 "positions": [[3.55, 1.57, -2.78], [2.66, 1.01, -2.17], [2.41, -0.19, -2.23], [1.85, 1.87, -1.32], [0.79, 1.48, -0.6], [0.18, 0.15, -0.46], [-0.83, 0.06, 0.31], [-1.43, -1.26, 0.45], [-1.64, -1.53, 1.93], [-2.47, -0.56, 2.52], [2.2, 2.88, -1.35], [0.3, 2.25, -0.02], [0.59, -0.69, -1.01], [-2.41, -1.23, -0.03], [-0.83, -2.05, -0.01], [-0.67, -1.58, 2.43], [-2.13, -2.5, 2.07], [-2.13, 0.29, 2.25]]}

Double bonds: O1=N2, C4=C5, C6=N7

Angles: O1–N2–O3 125°, O1–N2–C4 115°, O3–N2–C4 120°, N2–C4–C5 126°, C4–C5–C6 130°, C5–C6–N7 117°, C6–N7–C8 117°, N7–C8–C9 108°, C8–C9–O10 112°

FCOCOCc1ccco1:

{"atoms": ["F", "C", "O", "C", "O", "C", "C", "C", "C", "C", "O", "H", "H", "H", "H", "H", "H", "H", "H", "H"],
 "positions": [[0.27, -1.23, -3.18], [0.55, -0.81, -1.9], [0.53, 0.56, -1.83], [-0.77, 1.12, -1.88], [-1.55, 0.78, -0.78], [-1.06, 1.28, 0.46], [-0.23, 0.29, 1.19], [1.11, 0.14, 1.38], [1.28, -1.05, 2.16], [0.03, -1.53, 2.39], [-0.9, -0.73, 1.81], [1.55, -1.14, -1.64], [-0.2, -1.26, -1.25], [-1.31, 0.76, -2.76], [-0.6, 2.19, -1.93], [-1.94, 1.53, 1.05], [-0.47, 2.18, 0.3], [1.87, 0.79, 0.99], [2.2, -1.48, 2.51], [-0.35, -2.38, 2.92]]}

Aromatic bonds: C7:C8, C7:O11, C8:C9, C9:C10, C10:O11

Angles: F1–C2–O3 110°, C2–O3–C4 114°, O3–C4–O5 113°, C4–O5–C6 114°, O5–C6–C7 113°, C6–C7–C8 134°, C6–C7–O11 116°, C8–C7–O11 110°, C7–C8–C9 107°, C8–C9–C10 106°, C9–C10–O11 110°, C7–O11–C10 107°